Calculated positions (Å) and forces (eV/Å, ±0.009), distorted molecules. Atoms in the order of the SMILES, hydrogens last

O=C1[C@@H](B(O)O)CC[C@@H]1[SiH3]:

Energy above the relaxed shape: 0.159 eV

atom x y z Fx Fy Fz
O1 -0.516 1.821 -0.844 -0.004 -0.038 0.013
C2 -0.279 0.716 -0.394 0.029 0.048 0.008
C3 0.890 0.373 0.509 -0.036 -0.008 -0.004
B4 1.285 1.543 1.503 -0.008 0.008 -0.032
O5 1.920 1.211 2.660 0.013 0.023 0.033
O6 1.019 2.840 1.218 -0.002 -0.006 0.010
C7 0.527 -0.999 1.083 -0.008 -0.006 -0.002
C8 -0.284 -1.668 -0.036 0.000 0.029 0.017
C9 -1.113 -0.524 -0.644 0.042 -0.009 -0.044
Si10 -1.566 -0.714 -2.458 1.516 0.036 -0.945
H11 1.740 0.256 -0.179 0.016 0.000 -0.009
H12 2.125 1.991 3.182 -0.003 -0.027 -0.014
H13 0.512 2.903 0.395 0.002 0.004 -0.002
H14 1.400 -1.576 1.378 -0.003 0.003 -0.001
H15 -0.098 -0.875 1.970 0.007 0.002 -0.005
H16 -0.905 -2.487 0.318 -0.011 -0.014 0.007
H17 0.401 -2.074 -0.785 0.009 -0.003 -0.017
H18 -2.042 -0.383 -0.080 -0.008 -0.001 -0.017
H19 -0.198 -0.676 -3.331 -1.634 -0.047 1.048
H20 -2.215 -2.028 -2.643 0.040 0.009 -0.025
H21 -2.479 0.353 -2.898 0.047 -0.005 -0.022

CC(C)(C)[C@@H]1COC(=O)[C@@H]1CO:

Energy above the relaxed shape: 0.315 eV

atom x y z Fx Fy Fz
C1 1.521 1.678 1.154 -0.039 -0.114 0.059
C2 0.566 0.982 0.179 0.526 0.022 -0.825
C3 1.341 0.581 -1.076 0.174 0.323 -0.244
C4 -0.511 2.008 -0.185 -0.049 -0.101 0.074
C5 -0.014 -0.273 0.806 -2.436 2.172 4.353
C6 0.964 -1.298 1.314 0.520 -0.379 -0.535
O7 1.026 -2.256 0.239 0.196 -0.430 -0.105
C8 -0.102 -2.185 -0.488 -0.129 -0.371 -0.189
O9 -0.290 -2.867 -1.461 0.048 -0.021 -0.030
C10 -1.029 -1.150 0.113 0.088 -0.515 -0.780
C11 -2.041 -0.656 -0.914 0.006 0.013 -0.022
O12 -2.887 -1.714 -1.305 0.021 -0.019 0.019
H13 0.998 1.977 2.064 -0.013 -0.018 0.009
H14 2.366 1.050 1.437 -0.002 0.017 -0.003
H15 1.927 2.577 0.691 -0.020 -0.025 -0.023
H16 2.158 -0.102 -0.846 0.007 -0.008 0.019
H17 1.769 1.468 -1.544 0.035 -0.026 -0.056
H18 0.700 0.097 -1.815 -0.002 0.008 0.019
H19 -1.134 2.242 0.681 0.005 -0.014 0.001
H20 -1.156 1.672 -0.990 -0.009 0.004 -0.017
H21 -0.035 2.934 -0.512 0.015 -0.038 0.008
H22 -0.566 0.148 1.786 1.046 -0.744 -1.817
H23 1.970 -0.921 1.454 0.038 -0.026 0.032
H24 0.648 -1.821 2.217 -0.142 0.138 -0.045
H25 -1.612 -1.701 0.861 0.111 0.142 0.090
H26 -1.532 -0.230 -1.783 0.000 -0.002 0.006
H27 -2.679 0.111 -0.480 0.009 -0.005 -0.003
H28 -2.315 -2.389 -1.690 -0.006 0.018 0.006

CC(C)(C)CSCc1ccc(N)cc1:

Energy above the relaxed shape: 5.888 eV

atom x y z Fx Fy Fz
C1 -2.824 -1.277 0.638 3.635 4.476 6.104
C2 -2.420 0.177 0.104 -4.913 -0.872 5.267
C3 -2.375 0.095 -1.245 2.958 -4.283 -8.824
C4 -3.738 1.099 0.394 3.497 0.948 -0.856
C5 -1.200 0.593 0.779 -1.275 5.239 1.530
S6 -0.517 2.387 0.177 -0.347 -2.330 0.730
C7 0.723 1.813 -1.024 -4.132 -5.432 -2.549
C8 1.696 0.711 -0.671 0.467 0.956 1.496
C9 1.689 -0.599 -1.133 1.598 0.489 1.373
C10 2.651 -1.601 -0.720 0.038 5.997 2.826
C11 3.568 -1.220 0.258 -2.424 5.607 -0.905
N12 4.562 -1.956 0.718 0.629 -6.831 -0.205
C13 3.550 0.262 0.701 3.463 -6.735 1.829
C14 2.655 1.096 0.362 -4.015 1.406 -3.645
H15 -2.008 -1.933 0.551 0.467 -1.334 -0.691
H16 -2.913 -1.128 1.955 0.318 -0.442 -3.557
H17 -3.768 -1.471 0.429 -3.880 -1.621 -1.656
H18 -3.313 -0.489 -1.733 2.080 1.907 0.885
H19 -1.953 0.970 -1.807 -1.208 -0.516 0.444
H20 -1.403 -0.758 -1.515 -2.489 2.000 0.433
H21 -4.675 0.717 0.023 0.026 -0.027 -0.376
H22 -3.415 2.130 0.064 -0.945 -0.992 -0.365
H23 -3.737 1.227 1.419 -0.623 -0.024 2.417
H24 -1.343 0.807 1.856 -0.027 -0.350 -0.554
H25 -0.416 -0.020 0.648 2.809 -2.246 -0.574
H26 1.078 2.676 -1.361 2.312 3.483 -1.271
H27 0.087 1.394 -2.057 1.616 1.052 2.732
H28 0.904 -0.884 -1.739 -1.346 -0.542 -1.521
H29 2.753 -2.517 -1.050 -0.255 -4.501 -2.008
H30 4.854 -1.896 1.661 0.155 0.836 0.922
H31 4.250 -3.055 0.637 1.356 3.424 0.010
H32 4.186 0.498 1.529 0.725 0.032 0.168
H33 2.656 2.062 0.767 -0.265 1.226 0.391

CN(C)CC(=O)C(=O)CCCl:

Energy above the relaxed shape: 2.514 eV

atom x y z Fx Fy Fz
C1 -1.482 2.055 0.254 0.204 -2.870 1.114
N2 -1.446 0.524 0.138 -2.129 0.626 0.365
C3 -2.836 0.049 -0.157 -0.590 0.793 -0.026
C4 -0.998 -0.128 1.404 1.632 2.689 -2.461
C5 0.468 -0.011 1.183 3.293 0.437 3.222
O6 1.256 0.638 1.936 -2.152 -1.173 -2.165
C7 1.143 -0.913 0.173 -3.725 -4.896 -1.496
O8 0.544 -2.097 -0.063 3.192 5.593 1.150
C9 2.353 -0.430 -0.562 -0.069 -0.661 1.334
C10 2.784 -1.478 -1.573 10.291 1.854 10.833
Cl11 4.344 -0.739 -2.302 -0.723 -0.557 0.095
H12 -1.819 2.448 -0.676 0.050 0.389 -0.634
H13 -2.190 2.271 1.046 -0.220 0.511 0.190
H14 -0.490 2.354 0.566 0.079 0.429 -0.249
H15 -2.855 -1.045 -0.302 0.156 0.530 0.113
H16 -3.657 0.326 0.631 1.584 -0.339 -0.988
H17 -3.142 0.539 -1.107 0.079 -0.434 0.561
H18 -1.235 -1.123 1.328 -0.821 -2.333 0.164
H19 -1.267 0.371 2.296 -0.582 0.396 1.035
H20 2.076 0.520 -0.985 -0.113 0.375 -0.558
H21 3.131 -0.152 0.194 -0.463 -0.512 -0.664
H22 3.161 -2.386 -1.015 -0.923 0.860 -1.173
H23 2.232 -1.546 -2.257 -8.051 -1.708 -9.764